# Computed molecules in contact (isolated molecules, best geometry found, against the relaxed molecules far apart, ±0.1 kcal/mol)

pair: energy gained on contact (kcal/mol) | closest contact
C[P@@H]CF with acetaldehyde (CC=O): 4.1 | H···O 2.52 Å
C=C=CC[SiH3] with N-methylacetamide (CNC(C)=O): 5.0 | H···H 2.09 Å
N-methylacetamide (CNC(C)=O) with nitrogen (N#N): 1.6 | H···N 2.83 Å
ethane (CC) with glyoxal (O=CC=O): 1.9 | H···H 2.67 Å
C[P@@H]C(F)F with ethane (CC): 1.6 | H···H 2.49 Å
O=CS with toluene (Cc1ccccc1): 5.4 | O···H 2.51 Å
C=NCB(O)O with pyrrole (c1cc[nH]c1): 6.4 | O···H 2.13 Å
Fc1cncs1 with water (O): 6.2 | N···H 2.02 Å
hydrosulfide ([SH-]) with acrolein (C=CC=O): 13.3 | S···H 2.55 Å
C=C[C@@H]1C[C@@H]1F with dimethylamine (CNC): 4.1 | F···H 2.25 Å
butane (CCCC) with carbon disulfide (S=C=S): 2.4 | H···C 2.88 Å
OC=O with acetamide (CC(N)=O): 16.7 | H···O 1.63 Å